**Geometry (calculated, isolated molecules, Å, at the energy minimum)**

24
C10H10N2O2
O 3.0570 -0.1972 -3.1177
H -0.4055 1.6257 -2.5740
C 1.1777 0.3823 -1.7817
H 1.3849 2.4330 -3.3675
C -0.0852 1.0138 -1.7426
C -0.5418 -0.0131 0.3670
H 2.6421 1.8555 -4.3787
C -1.1505 -0.4310 1.5899
O -2.3809 -0.0116 1.9660
N 0.8605 -1.4000 1.4449
H -0.3637 -1.7943 3.1633
H -2.8618 -1.6251 3.1699
C 2.1372 0.5737 -2.9105
C -2.8122 -0.5344 3.2064
H 2.5512 -0.9434 -0.8269
C -0.9473 0.8209 -0.6810
H -3.8021 -0.1302 3.3876
H -1.9192 1.2926 -0.6603
C 0.7192 -0.6450 0.3125
C -0.2778 -1.2742 2.2271
C 1.5865 -0.4600 -0.7597
H 1.6555 -1.9636 1.6725
H -2.1374 -0.2303 4.0098
N 1.9137 1.6560 -3.7163

Structure: COc1c[nH]c2cc(C(N)=O)ccc12

28
C11H14N2O
H -3.4953 -1.0263 1.6364
C -3.5895 -0.0441 1.1529
C -3.6572 -0.9670 -1.0502
H -1.3966 -1.7707 -1.5006
C 2.6237 0.2195 -0.0739
H 1.2113 2.4942 1.6708
C 0.5249 -1.0255 -0.9914
H 5.0565 0.9593 -0.6978
H 5.0900 -0.1142 0.7233
C -0.8709 0.8996 0.5395
N 1.4311 1.6920 1.1149
C 2.7195 1.2994 0.7598
H -1.3951 1.6647 1.0947
C 1.2342 -0.0730 -0.2600
C -0.8586 -1.0192 -0.9450
C -1.5720 -0.0627 -0.1853
H 5.5937 -0.7291 -0.8691
H -3.1272 0.6975 1.7953
H 3.5787 1.8196 1.1410
C 0.5198 0.8755 0.4995
C 4.9073 -0.0667 -0.3529
H -3.3016 -0.8444 -2.0704
H 1.0475 -1.7656 -1.5811
H -4.6475 0.1970 1.0629
N -2.9854 -0.0345 -0.1703
H -3.5210 -2.0163 -0.7519
O 3.6026 -0.5120 -0.6588
H -4.7229 -0.7470 -1.0322

Structure: COc1c[nH]c2cc(N(C)C)ccc12

22
C9H10N2O
C -0.1471 0.0930 -0.3448
O -1.7397 1.8297 -0.9835
N 2.5552 -3.1116 -0.2264
H 3.0648 -3.2272 -1.0868
H -3.0871 3.2898 -1.3180
N -0.1429 0.4198 1.8748
C 1.3125 -1.3975 0.9490
C 1.6876 -2.0090 -0.2375
H 1.7161 -1.7337 1.8957
H -1.5581 2.0397 1.9496
C 0.3931 -0.3485 0.8785
H -1.9952 3.6024 0.0527
C 1.1496 -1.5747 -1.4696
H 0.0321 0.3089 2.8535
H 1.4566 -2.0795 -2.3763
C -1.0426 1.1647 -0.0309
C 0.2447 -0.5351 -1.5318
C -2.5803 2.8419 -0.4701
H -3.3165 2.4194 0.2179
H -0.1574 -0.2114 -2.4812
C -1.0287 1.3444 1.3252
H 3.1834 -3.1252 0.5602

Structure: COc1c[nH]c2cc(N)ccc12

26
C11H11NO3
H 1.6222 1.9688 1.4298
C 1.0457 1.2732 0.8382
H 2.0509 -3.7190 -2.7343
H -2.5722 3.7834 3.0091
C 1.6540 0.4143 -0.0561
C -2.1298 3.0282 3.6552
O 2.3822 -1.7512 -2.1874
H 1.8916 -2.5218 -4.0444
C -1.7302 1.8363 2.8387
C 1.1248 -1.4699 -1.7723
O -0.8665 2.2208 1.8613
C -0.3484 1.2608 0.9913
N -1.0857 -1.3952 -1.4438
H -0.2872 -2.8084 -2.8524
H -2.2439 0.4248 0.4246
H 3.4987 -2.9181 -3.3906
C 0.8515 -0.4624 -0.7938
C 2.4504 -2.7885 -3.1443
C -0.5471 -0.4499 -0.6157
C -0.0676 -2.0258 -2.1501
H -2.0562 -1.6317 -1.5025
H 2.7269 0.4157 -0.1828
C -1.1749 0.4186 0.2788
H -2.8376 2.7212 4.4162
O -2.1042 0.7103 3.0101
H -1.2474 3.4654 4.1174

Structure: COc1c[nH]c2cc(OC(C)=O)ccc12

26
C10H11NO3S
H -0.9945 0.6561 -2.6751
H -1.1369 -2.2090 -3.4110
C 1.2047 -0.8196 -0.5237
C 0.4973 0.5492 2.7452
O 0.7904 -0.3895 -4.2721
O 2.3185 -1.8673 -2.9740
H -1.5598 1.5193 4.3283
C -0.9557 1.0399 -0.5629
H -0.0370 -3.2743 -2.4762
H 2.0317 -1.5153 -0.5473
C -0.4499 1.1812 1.9819
H 2.0143 -0.8442 2.2208
H 0.7093 0.6173 3.7963
H -2.1875 3.1203 3.8710
H -0.4316 2.8592 3.9972
N 1.2385 -0.2859 1.9234
C 0.7756 -0.1864 0.6408
C -0.2967 0.7328 0.6346
C 0.5301 -0.4954 -1.6876
C -1.3854 2.4072 3.7163
C -0.1337 -2.6190 -3.3370
H -1.7657 1.7545 -0.5730
S 1.0216 -1.2891 -3.1803
C -0.5358 0.4243 -1.7248
O -1.3962 2.0768 2.3412
H 0.1344 -3.1431 -4.2518

Structure: COc1c[nH]c2cc(S(C)(=O)=O)ccc12

21
C10H8N2O
H 0.9156 -0.2095 3.9362
C -1.2240 -0.6839 -1.2782
O -0.0911 0.6121 -2.8520
H 1.4686 1.3740 -0.7426
C -0.1799 0.2286 -1.5513
C -1.4368 -1.1646 -0.0075
N 1.1045 0.4373 1.9073
C 0.9361 1.5247 -3.1803
C -0.5938 -0.7309 1.0263
C 0.5384 -0.2719 2.9313
H 0.8551 1.6966 -4.2479
C 0.4334 0.1765 0.7337
H 0.8080 2.4695 -2.6483
C -0.5099 -1.0055 2.4351
H 1.8852 1.0579 2.0056
N -2.0557 -2.5788 3.7685
C -1.3517 -1.8691 3.1811
H 1.9197 1.1096 -2.9522
C 0.6675 0.6769 -0.5524
H -2.2385 -1.8617 0.1914
H -1.8504 -0.9879 -2.1038

Structure: COc1ccc2c(C#N)c[nH]c2c1